**Bond strengths of COC(=O)C=Cc1ccc(C(F)(F)F)cc1, computed (isolated molecules, 298.15 K, from a machine-learned potential, ±3 kJ/mol)**

{"bond": "C-O", "radicals_formed": "[CH3] + [O]C(=O)C=Cc1ccc(C(F)(F)F)cc1", "bond_dissociation_enthalpy_kj_per_mol": 370}
{"bond": "C-O", "radicals_formed": "C[O] + O=[C]C=Cc1ccc(C(F)(F)F)cc1", "bond_dissociation_enthalpy_kj_per_mol": 419}
{"bond": "C-C", "radicals_formed": "CO[C]=O + [CH]=Cc1ccc(C(F)(F)F)cc1", "bond_dissociation_enthalpy_kj_per_mol": 444}
{"bond": "C-C", "radicals_formed": "[CH]=CC(=O)OC + FC(F)(F)c1cc[c]cc1", "bond_dissociation_enthalpy_kj_per_mol": 497}
{"bond": "C-C", "radicals_formed": "COC(=O)C=Cc1cc[c]cc1 + F[C](F)F", "bond_dissociation_enthalpy_kj_per_mol": 461}
{"bond": "C-F", "radicals_formed": "COC(=O)C=Cc1ccc([C](F)F)cc1 + [F]", "bond_dissociation_enthalpy_kj_per_mol": 488}
{"bond": "C-H", "radicals_formed": "[CH2]OC(=O)C=Cc1ccc(C(F)(F)F)cc1 + [H]", "bond_dissociation_enthalpy_kj_per_mol": 414}
{"bond": "C-H", "radicals_formed": "COC(=O)[C]=Cc1ccc(C(F)(F)F)cc1 + [H]", "bond_dissociation_enthalpy_kj_per_mol": 470}
{"bond": "C-H", "radicals_formed": "COC(=O)C=[C]c1ccc(C(F)(F)F)cc1 + [H]", "bond_dissociation_enthalpy_kj_per_mol": 443}
{"bond": "C-H", "radicals_formed": "COC(=O)C=Cc1[c]cc(C(F)(F)F)cc1 + [H]", "bond_dissociation_enthalpy_kj_per_mol": 472}
{"bond": "C-H", "radicals_formed": "COC(=O)C=Cc1c[c]c(C(F)(F)F)cc1 + [H]", "bond_dissociation_enthalpy_kj_per_mol": 478}